## Reaction energies, computed (isolated molecules, 298.15 K, from a machine-learned potential, ±0.8 kcal/mol)

| reaction | reaction enthalpy (kcal/mol) | ΔG (kcal/mol) |
| --- | --- | --- |
| C=CC=CC1CC1c1ccc(C#N)cc1 + Cl -> C=CC(Cl)CC1CC1c1ccc(C#N)cc1 | -9.4 | 1.8 |